Vibrations (computed, gas phase, harmonic):

CC(C)(C)[C@@H](N)C(=O)NCCN, C8H19N3O:

Frequencies (harmonic, cm-1): 24, 53, 76, 101, 117, 183, 218, 233, 251, 269, 275, 286, 295, 305, 318, 327, 342, 385, 398, 428, 504, 551, 602, 712, 764, 810, 830, 889, 906, 928, 942, 952, 954, 966, 1005, 1027, 1043, 1066, 1108, 1118, 1143, 1190, 1199, 1222, 1258, 1276, 1290, 1305, 1331, 1346, 1392, 1396, 1402, 1419, 1430, 1435, 1484, 1491, 1501, 1507, 1514, 1516, 1518, 1530, 1543, 1661, 1669, 1730, 3001, 3017, 3018, 3025, 3033, 3037, 3088, 3091, 3096, 3103, 3109, 3113, 3126, 3131, 3486, 3506, 3568, 3595, 3608
Zero-point energy: 175.9 kcal/mol
Entropy at 298.15 K (vibrations below 60 cm^-1 counted as 60): 495.8 J/(mol K)
Rotational constants (GHz): 1.503, 0.513, 0.454

CC(C)(C)[C@@H](N)C(=O)NCN, C7H17N3O:

Frequencies (harmonic, cm-1): 44, 61, 88, 117, 195, 221, 226, 262, 268, 292, 293, 308, 324, 380, 384, 385, 422, 463, 497, 560, 606, 680, 724, 801, 841, 869, 906, 943, 953, 957, 966, 977, 1042, 1045, 1078, 1117, 1134, 1162, 1243, 1250, 1264, 1291, 1305, 1363, 1368, 1399, 1404, 1406, 1416, 1432, 1486, 1489, 1494, 1496, 1509, 1518, 1529, 1549, 1662, 1667, 1728, 3007, 3024, 3031, 3034, 3083, 3099, 3102, 3106, 3108, 3114, 3137, 3141, 3508, 3510, 3596, 3597, 3609
Zero-point energy: 158.2 kcal/mol
Entropy at 298.15 K (vibrations below 60 cm^-1 counted as 60): 464.6 J/(mol K)
Rotational constants (GHz): 1.785, 0.705, 0.655

CC(C)(C)[C@@H](N)C(=O)NCc1ccc(F)cc1, C13H19FN2O:

Frequencies (harmonic, cm-1): 13, 31, 36, 70, 84, 128, 171, 204, 220, 254, 259, 268, 275, 295, 297, 324, 353, 378, 384, 414, 422, 426, 430, 461, 490, 556, 568, 631, 644, 676, 713, 731, 778, 803, 834, 849, 854, 869, 904, 939, 953, 956, 959, 966, 992, 1023, 1036, 1043, 1047, 1099, 1113, 1118, 1166, 1178, 1235, 1244, 1254, 1262, 1267, 1290, 1305, 1321, 1347, 1363, 1369, 1390, 1400, 1407, 1433, 1451, 1481, 1486, 1493, 1494, 1509, 1518, 1528, 1551, 1555, 1644, 1658, 1661, 1731, 3008, 3024, 3030, 3034, 3069, 3100, 3102, 3104, 3108, 3115, 3126, 3139, 3175, 3192, 3214, 3215, 3511, 3594, 3598
Zero-point energy: 192.7 kcal/mol
Entropy at 298.15 K (vibrations below 60 cm^-1 counted as 60): 547.7 J/(mol K)
Rotational constants (GHz): 0.790, 0.263, 0.236